## Bond dissociation enthalpies, computed (isolated molecules, 298.15 K, machine-learned potential, ±2 kJ/mol)

### NCc1c[nH]c2cc(O)ccc12

| bond | radicals formed | bond dissociation enthalpy (kJ/mol) |
| --- | --- | --- |
| C-N | amino radical, [NH2] + [CH2]c1c[nH]c2cc(O)ccc12 | 303 |
| C-H | N[CH]c1c[nH]c2cc(O)ccc12 + hydrogen atom, [H] | 343 |
| O-H | NCc1c[nH]c2cc([O])ccc12 + hydrogen atom, [H] | 344 |
| N-H | NCC1=C[N]c2cc(O)ccc21 + hydrogen atom, [H] | 370 |
| N-H | [NH]Cc1c[nH]c2cc(O)ccc12 + hydrogen atom, [H] | 419 |
| C-C | [CH2]N + Oc1ccc2[c]c[nH]c2c1 | 429 |
| C-O | NCc1c[nH]c2c[c]ccc12 + hydroxyl radical, [OH] | 464 |
| C-H | NCc1c[nH]c2cc(O)c[c]c12 + hydrogen atom, [H] | 471 |
| C-H | NCc1c[nH]c2cc(O)[c]cc12 + hydrogen atom, [H] | 475 |
| C-H | NCc1c[nH]c2[c]c(O)ccc12 + hydrogen atom, [H] | 479 |
| C-H | NCc1[c][nH]c2cc(O)ccc12 + hydrogen atom, [H] | 499 |

### C=CCCC([SiH3])C=C

| bond | radicals formed | bond dissociation enthalpy (kJ/mol) |
| --- | --- | --- |
| C-Si | C=C[CH]CCC=C + [SiH3] | 296 |
| C-C | [CH2]CC=C + C=C[CH][SiH3] | 306 |
| C-C | allyl radical, [CH2]C=C + [CH2]C([SiH3])C=C | 307 |
| C-H | C=CCC[C]([SiH3])C=C + hydrogen atom, [H] | 351 |
| C-H | C=C[CH]CC([SiH3])C=C + hydrogen atom, [H] | 361 |
| Si-H | C=CCCC([SiH2])C=C + hydrogen atom, [H] | 385 |
| C-C | C=CCC[CH][SiH3] + vinyl radical, [CH]=C | 407 |
| C-H | C=CC[CH]C([SiH3])C=C + hydrogen atom, [H] | 408 |
| C-C | vinyl radical, [CH]=C + [CH2]CC([SiH3])C=C | 422 |
| C-H | C=[C]C([SiH3])CCC=C + hydrogen atom, [H] | 449 |
| C-H | C=[C]CCC([SiH3])C=C + hydrogen atom, [H] | 450 |
| C-H | [CH]=CC([SiH3])CCC=C + hydrogen atom, [H] | 466 |
| C-H | [CH]=CCCC([SiH3])C=C + hydrogen atom, [H] | 466 |

### COC(N)C(=O)NCN

| bond | radicals formed | bond dissociation enthalpy (kJ/mol) |
| --- | --- | --- |
| C-O | methoxy radical, C[O] + N[CH]C(=O)NCN | 323 |
| C-N | CO[CH]C(=O)NCN + amino radical, [NH2] | 338 |
| C-N | [CH2]NC(=O)C(N)OC + amino radical, [NH2] | 345 |
| C-C | CO[CH]N + NCN[C]=O | 350 |
| C-H | CO[C](N)C(=O)NCN + hydrogen atom, [H] | 353 |
| C-O | methyl radical, [CH3] + NCNC(=O)C(N)[O] | 356 |
| C-H | COC(N)C(=O)N[CH]N + hydrogen atom, [H] | 390 |
| C-N | COC(N)C([NH])=O + [CH2]N | 399 |
| C-H | [CH2]OC(N)C(=O)NCN + hydrogen atom, [H] | 411 |
| C-N | COC(N)[C]=O + [NH]CN | 416 |
| N-H | COC([NH])C(=O)NCN + hydrogen atom, [H] | 419 |
| N-H | COC(N)C(=O)NC[NH] + hydrogen atom, [H] | 428 |
| N-H | COC(N)C(=O)[N]CN + hydrogen atom, [H] | 461 |

### Nc1ccc(C(O)C=CC(=O)C2CC2)cc1

| bond | radicals formed | bond dissociation enthalpy (kJ/mol) |
| --- | --- | --- |
| C-H | Nc1ccc([C](O)C=CC(=O)C2CC2)cc1 + hydrogen atom, [H] | 257 |
| C-O | Nc1ccc([CH]C=CC(=O)C2CC2)cc1 + hydroxyl radical, [OH] | 298 |
| C-C | Nc1cc[c]cc1 + O=C(C=C[CH]O)C1CC1 | 340 |
| C-C | Nc1ccc([CH]O)cc1 + [CH]=CC(=O)C1CC1 | 364 |
| N-H | [NH]c1ccc(C(O)C=CC(=O)C2CC2)cc1 + hydrogen atom, [H] | 379 |
| C-C | Nc1ccc(C(O)C=C[C]=O)cc1 + [CH]1CC1 | 398 |
| C-C | [CH]=CC(O)c1ccc(N)cc1 + O=[C]C1CC1 | 410 |
| C-N | amino radical, [NH2] + O=C(C=CC(O)c1cc[c]cc1)C1CC1 | 438 |
| C-H | Nc1ccc(C(O)C=CC(=O)[C]2CC2)cc1 + hydrogen atom, [H] | 440 |
| O-H | Nc1ccc(C([O])C=CC(=O)C2CC2)cc1 + hydrogen atom, [H] | 444 |
| C-H | Nc1ccc(C(O)[C]=CC(=O)C2CC2)cc1 + hydrogen atom, [H] | 451 |
| C-H | Nc1ccc(C(O)C=[C]C(=O)C2CC2)cc1 + hydrogen atom, [H] | 456 |
| C-H | Nc1ccc(C(O)C=CC(=O)C2[CH]C2)cc1 + hydrogen atom, [H] | 458 |
| C-H | Nc1c[c]c(C(O)C=CC(=O)C2CC2)cc1 + hydrogen atom, [H] | 471 |
| C-H | Nc1[c]cc(C(O)C=CC(=O)C2CC2)cc1 + hydrogen atom, [H] | 474 |

### O=Cc1ncncn1

| bond | radicals formed | bond dissociation enthalpy (kJ/mol) |
| --- | --- | --- |
| C-C | formyl radical, [CH]=O + [c]1ncncn1 | 373 |
| C-H | O=[C]c1ncncn1 + hydrogen atom, [H] | 379 |
| C-H | O=Cc1n[c]ncn1 + hydrogen atom, [H] | 455 |

### C#Cc1ccc(C=C)[nH]1

| bond | radicals formed | bond dissociation enthalpy (kJ/mol) |
| --- | --- | --- |
| N-H | C#CC1=CC=C(C=C)[N]1 + hydrogen atom, [H] | 369 |
| C-H | C#Cc1ccc([C]=C)[nH]1 + hydrogen atom, [H] | 432 |
| C-H | [CH]=Cc1ccc(C#C)[nH]1 + hydrogen atom, [H] | 464 |
| C-H | C#Cc1c[c]c(C=C)[nH]1 + hydrogen atom, [H] | 501 |
| C-H | [C]#Cc1ccc(C=C)[nH]1 + hydrogen atom, [H] | 501 |
| C-H | C#Cc1[c]cc(C=C)[nH]1 + hydrogen atom, [H] | 503 |
| C-C | C#Cc1cc[c][nH]1 + vinyl radical, [CH]=C | 524 |
| C-C | [C]#C + C=Cc1cc[c][nH]1 | 619 |

### CC(=O)N1CCOC(Cl)C1

| bond | radicals formed | bond dissociation enthalpy (kJ/mol) |
| --- | --- | --- |
| C-Cl | CC(=O)N1C[CH]OCC1 + chlorine atom, [Cl] | 359 |
| C-C | methyl radical, [CH3] + O=[C]N1CCOC(Cl)C1 | 367 |
| C-N | acetyl radical, C[C]=O + ClC1C[N]CCO1 | 386 |
| C-H | CC(=O)N1[CH]C(Cl)OCC1 + hydrogen atom, [H] | 389 |
| C-H | CC(=O)N1[CH]COC(Cl)C1 + hydrogen atom, [H] | 394 |
| C-H | CC(=O)N1CCO[C](Cl)C1 + hydrogen atom, [H] | 409 |
| C-H | CC(=O)N1C[CH]OC(Cl)C1 + hydrogen atom, [H] | 416 |
| C-H | [CH2]C(=O)N1CCOC(Cl)C1 + hydrogen atom, [H] | 416 |

### CPC1CO1

| bond | radicals formed | bond dissociation enthalpy (kJ/mol) |
| --- | --- | --- |
| C-P | methyl radical, [CH3] + [PH]C1CO1 | 307 |
| C-P | C[PH] + [CH]1CO1 | 318 |
| P-H | C[P]C1CO1 + hydrogen atom, [H] | 337 |
| C-H | CP[C]1CO1 + hydrogen atom, [H] | 410 |
| C-H | [CH2]PC1CO1 + hydrogen atom, [H] | 413 |
| C-H | CPC1[CH]O1 + hydrogen atom, [H] | 432 |